Calculated tautomeric equilibria (isolated molecules, 298.15 K, ±1 kJ/mol)

tautomer A,tautomer B,ΔH (A to B) (kJ/mol),ΔG (A to B) (kJ/mol)
CC(=N)C#N,C=C(N)C#N,9,10